Conformers, calculated (isolated molecules, atoms numbered as in the SMILES, hydrogens last, machine-learned potential, ±0.004 eV)

N[C@@H]1CN[C@@](C=O)(S(N)(=O)=O)[C@@H](B(O)OCO)C1

| conformer | shape | energy above the lowest (eV) |
| --- | --- | --- |
| 1 | H19-N1-C2-C3 70°; N4-C5-C6-O7 -127°; N4-C5-S8-N9 179°; C5-S8-N9-H26 135°; C5-C12-B13-O14 -101°; N1 on C2 equatorial; C6 on C5 axial; S8 on C5 equatorial; B13 on C12 axial; hydrogen bond N9-H···O14 2.23 Å; hydrogen bond O14-H···O17 1.99 Å | 0.000 |
| 2 | H19-N1-C2-C3 -168°; N4-C5-C6-O7 -152°; N4-C5-S8-N9 -60°; C5-S8-N9-H26 53°; C5-C12-B13-O14 77°; N1 on C2 equatorial; C6 on C5 axial; S8 on C5 equatorial; B13 on C12 axial; hydrogen bond O17-H···O11 1.98 Å | 0.008 |
| 3 | H19-N1-C2-C3 69°; N4-C5-C6-O7 21°; N4-C5-S8-N9 -47°; C5-S8-N9-H26 -75°; C5-C12-B13-O14 59°; N1 on C2 equatorial; C6 on C5 axial; S8 on C5 equatorial; B13 on C12 axial; hydrogen bond N4-H···O14 2.24 Å | 0.032 |
| 4 | H19-N1-C2-C3 58°; N4-C5-C6-O7 -3°; N4-C5-S8-N9 15°; C5-S8-N9-H26 66°; C5-C12-B13-O14 34°; N1 on C2 equatorial; C6 on C5 axial; S8 on C5 equatorial; B13 on C12 axial; hydrogen bond O14-H···O17 1.97 Å | 0.087 |
| 5 | H19-N1-C2-C3 -62°; N4-C5-C6-O7 9°; N4-C5-S8-N9 70°; C5-S8-N9-H26 -106°; C5-C12-B13-O14 -112°; N1 on C2 equatorial; C6 on C5 axial; S8 on C5 equatorial; B13 on C12 axial; hydrogen bond O14-H···O17 2.01 Å | 0.099 |

N[C@@H]1CN[C@@](C=O)(S(N)(=O)=O)[C@H](B(O)OCO)C1

| conformer | shape | energy above the lowest (eV) |
| --- | --- | --- |
| 1 | H19-N1-C2-C3 176°; N4-C5-C6-O7 101°; N4-C5-S8-N9 -65°; C5-S8-N9-H26 -58°; C5-C12-B13-O14 -63°; N1 on C2 equatorial; C6 on C5 axial; S8 on C5 equatorial; B13 on C12 equatorial; hydrogen bond N4-H···O10 2.29 Å; hydrogen bond N9-H···O7 2.11 Å; hydrogen bond O17-H···O11 2.01 Å | 0.000 |
| 2 | H19-N1-C2-C3 -174°; N4-C5-C6-O7 -100°; N4-C5-S8-N9 75°; C5-S8-N9-H26 69°; C5-C12-B13-O14 109°; N1 on C2 equatorial; C6 on C5 axial; S8 on C5 equatorial; B13 on C12 equatorial; hydrogen bond N9-H···O14 2.29 Å; hydrogen bond O14-H···O17 2.01 Å | 0.033 |
| 3 | H19-N1-C2-C3 59°; N4-C5-C6-O7 22°; N4-C5-S8-N9 -36°; C5-S8-N9-H26 68°; C5-C12-B13-O14 92°; N1 on C2 equatorial; C6 on C5 axial; S8 on C5 equatorial; B13 on C12 equatorial; hydrogen bond O14-H···O10 2.28 Å | 0.083 |
| 4 | H19-N1-C2-C3 28°; N4-C5-C6-O7 26°; N4-C5-S8-N9 -157°; C5-S8-N9-H26 -71°; C5-C12-B13-O14 169°; N1 on C2 axial; C6 on C5 equatorial; S8 on C5 axial; B13 on C12 axial; hydrogen bond O14-H···O17 2.12 Å; hydrogen bond O17-H···N1 2.18 Å | 0.133 |
| 5 | H19-N1-C2-C3 37°; N4-C5-C6-O7 -158°; N4-C5-S8-N9 42°; C5-S8-N9-H26 -105°; C5-C12-B13-O14 -19°; N1 on C2 axial; C6 on C5 equatorial; S8 on C5 axial; B13 on C12 axial; hydrogen bond N1-H···O14 2.18 Å; hydrogen bond O14-H···O17 1.99 Å | 0.300 |